## Conformers of C=C(O)Cc1ccc(OC)cc1, calculated (isolated molecules, atoms numbered as in the SMILES, hydrogens last, from a machine-learned potential, ±0.1 kcal/mol)

conformer: shape | relative energy (kcal/mol)
1: C1-C2-O3-H15 0°; C1-C2-C4-C5 -1°; C2-C4-C5-C6 89°; C7-C8-O9-C10 180° | 0.00
2: C1-C2-O3-H15 -162°; C1-C2-C4-C5 127°; C2-C4-C5-C6 117°; C7-C8-O9-C10 1° | 0.41
3: C1-C2-O3-H15 162°; C1-C2-C4-C5 -127°; C2-C4-C5-C6 61°; C7-C8-O9-C10 1° | 0.57
4: C1-C2-O3-H15 -2°; C1-C2-C4-C5 113°; C2-C4-C5-C6 101°; C7-C8-O9-C10 -1° | 0.62
5: C1-C2-O3-H15 -3°; C1-C2-C4-C5 112°; C2-C4-C5-C6 93°; C7-C8-O9-C10 -179° | 0.71